**Bonds broken and formed, computed (isolated molecules, 298.15 K, bond dissociation enthalpies in kJ/mol, machine-learned potential, ±2 kJ/mol)**

CS(=O)(=O)C1CC1OC(F)(F)F + chloromethane (CCl) -> methane (C) + CS(=O)(=O)C1C(Cl)C1OC(F)(F)F: ΔH 5.3 kJ/mol
  broken: H-C in CS(=O)(=O)C1CC1OC(F)(F)F 465.1, C-Cl in chloromethane (CCl) 349.7
  formed: H-C in methane (C) 438.0, C-Cl in CS(=O)(=O)C1C(Cl)C1OC(F)(F)F 371.5